## Bonds broken and formed, calculated (isolated molecules, 298.15 K, bond dissociation enthalpies in kcal/mol, ±0.5 kcal/mol)

C=Cc1cc(C#N)no1 + hydrogen fluoride, F → N#Cc1cc(F)on1 + ethylene, C=C; broken C-C in C=Cc1cc(C#N)no1 126.0, F-H in hydrogen fluoride, F 136.3; formed C-F in N#Cc1cc(F)on1 129.1, C-H in ethylene, C=C 110.5; ΔH 262.3 - 239.6 = 22.7 kcal/mol

NCC(=O)CC(=O)O + methane, C → CC(=O)CC(=O)O + methylamine, CN; broken C-C in NCC(=O)CC(=O)O 78.6, C-H in methane, C 104.7; formed C-C in CC(=O)CC(=O)O 86.0, C-H in methylamine, CN 92.7; ΔH 183.3 - 178.7 = 4.6 kcal/mol

O=CC=CCO + ammonia, N → NCC=CC=O + water, O; broken C-O in O=CC=CCO 76.5, N-H in ammonia, N 107.2; formed C-N in NCC=CC=O 68.9, O-H in water, O 118.6; ΔH 183.7 - 187.5 = -3.8 kcal/mol

CP(C[Si](C)(C)C)c1nccs1 + hydrogen chloride, Cl → CP(C[Si](C)(C)C)c1ncc(Cl)s1 + hydrogen, [H][H]; broken C-H in CP(C[Si](C)(C)C)c1nccs1 118.3, Cl-H in hydrogen chloride, Cl 103.0; formed C-Cl in CP(C[Si](C)(C)C)c1ncc(Cl)s1 97.5, H-H in hydrogen, [H][H] 104.1; ΔH 221.3 - 201.6 = 19.7 kcal/mol

CC(=O)OC(C)CCN + hydrogen chloride, Cl → CC(=O)OC(C)CC(N)Cl + hydrogen, [H][H]; broken C-H in CC(=O)OC(C)CCN 92.0, Cl-H in hydrogen chloride, Cl 103.0; formed C-Cl in CC(=O)OC(C)CC(N)Cl 82.3, H-H in hydrogen, [H][H] 104.1; ΔH 195.0 - 186.4 = 8.6 kcal/mol

CCc1ccc(C(=O)OC)cn1 + bromine, BrBr → COC(=O)c1ccc(C(C)Br)nc1 + hydrogen bromide, Br; broken C-H in CCc1ccc(C(=O)OC)cn1 86.8, Br-Br in bromine, BrBr 46.0; formed C-Br in COC(=O)c1ccc(C(C)Br)nc1 56.9, H-Br in hydrogen bromide, Br 87.2; ΔH 132.8 - 144.1 = -11.3 kcal/mol

OC(O)(S)CC(F)F + chlorine, ClCl → hydrogen chloride, Cl + OC(O)(S)CC(F)(F)Cl; broken H-C in OC(O)(S)CC(F)F 102.9, Cl-Cl in chlorine, ClCl 57.8; formed H-Cl in hydrogen chloride, Cl 103.0, C-Cl in OC(O)(S)CC(F)(F)Cl 84.5; ΔH 160.7 - 187.5 = -26.8 kcal/mol